Bond dissociation enthalpies of CCC1CCN(CO)C1 (calculated, isolated molecules, 298.15 K, ±2 kJ/mol)

| bond | radicals formed | bond dissociation enthalpy (kJ/mol) |
| --- | --- | --- |
| O-H | CCC1CCN(C[O])C1 + hydrogen atom ([H]) | 439.4 |
| C-H | [CH2]CC1CCN(CO)C1 + hydrogen atom ([H]) | 423.8 |
| C-H | C[CH]C1CCN(CO)C1 + hydrogen atom ([H]) | 413.5 |
| C-H | CCC1[CH]CN(CO)C1 + hydrogen atom ([H]) | 408.5 |
| C-H | CC[C]1CCN(CO)C1 + hydrogen atom ([H]) | 402.5 |
| C-H | CCC1CCN([CH]O)C1 + hydrogen atom ([H]) | 392.8 |
| C-H | CCC1[CH]N(CO)CC1 + hydrogen atom ([H]) | 378.4 |
| C-H | CCC1C[CH]N(CO)C1 + hydrogen atom ([H]) | 375.9 |
| C-O | [CH2]N1CCC(CC)C1 + hydroxyl radical ([OH]) | 375.4 |
| C-C | methyl radical ([CH3]) + [CH2]C1CCN(CO)C1 | 375.3 |
| C-C | ethyl radical ([CH2]C) + OCN1C[CH]CC1 | 361.6 |
| C-N | CCC1CC[N]C1 + [CH2]O | 330.6 |